# Geometry, computed (isolated molecules, Å, at the energy minimum)

24
C7H14O3
H -0.688 1.231 -1.836
H 0.672 2.231 1.525
O 1.486 0.344 -1.167
H 0.706 2.625 -0.198
H 2.300 -0.165 -1.240
H 0.364 -1.873 1.066
C 0.788 -1.575 0.101
C -1.259 0.882 -0.980
H -1.144 -1.983 -0.959
H 2.080 -2.713 -0.738
H -0.552 0.133 2.330
O 2.104 -2.064 -0.021
C 0.089 2.223 0.604
C -0.378 0.804 0.267
C -1.180 0.257 1.446
H -1.642 -0.704 1.218
C -0.069 -2.199 -0.973
C 0.889 -0.040 0.054
H 1.567 0.195 0.886
H -0.771 2.879 0.741
H -1.980 0.952 1.701
H -1.713 -0.073 -1.238
H -2.073 1.584 -0.796
O 0.406 -2.951 -1.793
SMILES: CC(C)(C)[C@H](O)[C@H](O)C=O

16
C4H8O4
H -1.001 2.409 0.538
H 0.801 0.276 1.452
O 0.774 -0.341 -2.456
H -0.750 -1.816 0.680
C -1.399 1.494 0.973
O 1.192 1.265 -0.239
C 0.819 -1.138 -0.178
H -0.077 -2.103 -1.965
H -1.139 1.456 2.034
O -0.891 0.354 0.298
O 0.141 -2.147 0.527
H -2.478 1.472 0.863
C 0.473 -1.199 -1.658
C 0.509 0.241 0.399
H 1.136 1.101 -1.191
H 1.889 -1.323 -0.078
SMILES: CO[C@H](O)[C@@H](O)C=O

26
C10H12O4
C 0.779 0.161 0.896
C -0.009 0.784 -0.063
H -0.129 -3.236 3.015
C 0.645 0.112 -2.921
O 0.620 0.206 -4.126
H 0.090 -0.672 -2.389
O 2.030 2.052 -2.916
O -1.724 -2.021 2.480
C 0.250 -0.789 1.767
C -1.364 0.450 -0.133
H 1.284 2.432 -0.469
H -1.603 -3.318 4.004
C -0.934 -2.654 3.467
H 0.893 -1.251 2.501
H -1.991 0.941 -0.863
H -0.511 -1.926 4.161
C 1.464 1.071 -2.087
O -0.403 2.516 -1.655
C 0.610 1.767 -1.019
H 2.243 0.485 -1.582
C -1.100 -1.116 1.681
H 1.846 1.768 -3.823
H 0.041 3.052 -2.320
C -1.904 -0.488 0.729
H -2.952 -0.748 0.685
H 1.828 0.421 0.981
SMILES: COc1ccc([C@H](O)[C@H](O)C=O)cc1

20
C5H11O3P
O 1.280 0.295 0.694
C 0.361 0.490 -0.366
C 0.039 2.872 0.274
H 1.574 -1.567 -2.273
H 0.815 -3.023 -1.634
H -1.363 1.698 -0.797
H 0.750 0.168 1.487
P -0.454 -1.055 -1.031
H 0.674 3.253 -0.541
O -0.099 3.479 1.309
O -1.329 1.159 1.202
C -0.658 1.554 0.032
H 0.942 0.878 -1.209
C 1.079 -1.992 -1.400
C -0.941 -1.898 0.523
H -1.287 1.920 1.798
H -0.113 -1.964 1.229
H -1.775 -1.377 0.986
H -1.258 -2.910 0.270
H 1.765 -1.978 -0.554
SMILES: CP(C)[C@H](O)[C@@H](O)C=O

18
C4H8O5S
C -0.003 1.179 -2.295
O 0.437 -1.008 -1.437
H 0.772 -2.133 0.708
C 0.683 -1.597 1.648
C -0.319 0.150 -1.229
H -0.522 2.142 -2.236
H 1.072 0.827 0.279
O 0.791 0.922 -3.169
H 0.942 -0.850 -2.248
H -0.749 2.109 1.252
O -0.581 0.463 2.636
O -1.793 -1.037 1.064
H 1.611 -1.105 1.923
H 0.347 -2.254 2.447
C -0.011 0.721 0.147
O -0.701 1.923 0.305
H -1.393 -0.066 -1.267
S -0.584 -0.388 1.473
SMILES: CS(=O)(=O)[C@H](O)[C@H](O)C=O

18
C4H8O5S
H 1.583 -0.189 -1.035
H 0.637 1.572 2.508
C 0.215 -0.399 0.273
S -0.502 1.249 0.483
C -0.604 -1.094 -0.815
H 1.608 2.083 1.086
O -0.452 1.884 -0.813
C -0.354 -2.592 -0.781
O -0.312 -3.221 0.243
H -0.471 0.293 -2.154
H 0.239 3.090 1.654
H -0.231 -3.057 -1.772
C 0.627 2.080 1.548
O -0.218 -0.638 -2.092
H -1.672 -0.934 -0.625
H 0.113 -0.922 1.223
O -1.765 1.099 1.144
O 1.559 -0.302 -0.076
SMILES: CS(=O)(=O)[C@H](O)[C@@H](O)C=O